**Computed vibrations (isolated molecules, harmonic)**

CS[C@@]12C[C@@H]1[C@H](NC(=O)N[C@@H]1CCCCC[C@@H]3C[C@@H]31)CN2, C16H27N3OS

Frequencies (harmonic, cm-1): 19, 30, 31, 55, 69, 88, 99, 132, 141, 148, 174, 195, 203, 215, 222, 261, 269, 281, 318, 332, 351, 381, 386, 407, 422, 438, 468, 484, 491, 515, 552, 572, 646, 656, 686, 704, 737, 748, 759, 782, 795, 813, 836, 843, 862, 869, 886, 892, 940, 954, 958, 966, 979, 987, 1003, 1006, 1012, 1029, 1042, 1051, 1056, 1060, 1061, 1066, 1080, 1094, 1115, 1136, 1144, 1149, 1160, 1181, 1195, 1210, 1216, 1218, 1229, 1254, 1264, 1267, 1287, 1305, 1319, 1323, 1332, 1344, 1348, 1360, 1363, 1375, 1381, 1387, 1393, 1402, 1414, 1422, 1433, 1445, 1468, 1470, 1484, 1485, 1489, 1494, 1495, 1501, 1504, 1512, 1532, 1548, 1758, 3004, 3020, 3021, 3022, 3028, 3033, 3034, 3040, 3048, 3058, 3071, 3079, 3091, 3093, 3100, 3130, 3130, 3139, 3140, 3150, 3156, 3199, 3218, 3236, 3525, 3610, 3658
Zero-point energy: 1111 kJ/mol
Entropy at 298.15 K (vibrations below 60 cm^-1 counted as 60): 625.6 J/(mol K)
Rotational constants (GHz): 0.474, 0.150, 0.135

CS[C@@]12C[C@@H]1[C@H](NC(=O)N[C@H]1CCCCC[C@@H]3C[C@@H]31)CN2, C16H27N3OS

Frequencies (harmonic, cm-1): 18, 26, 34, 52, 70, 80, 96, 111, 139, 152, 166, 183, 210, 227, 236, 253, 259, 271, 309, 334, 351, 365, 387, 397, 435, 448, 457, 469, 495, 502, 532, 534, 595, 685, 708, 735, 747, 755, 777, 784, 801, 805, 831, 852, 868, 878, 882, 904, 933, 951, 959, 973, 975, 991, 997, 1001, 1010, 1032, 1043, 1045, 1058, 1061, 1064, 1071, 1087, 1105, 1115, 1128, 1130, 1147, 1150, 1178, 1186, 1213, 1216, 1222, 1230, 1240, 1248, 1262, 1282, 1285, 1315, 1321, 1332, 1334, 1342, 1354, 1359, 1366, 1378, 1389, 1392, 1395, 1408, 1425, 1448, 1449, 1475, 1483, 1488, 1490, 1492, 1492, 1496, 1501, 1507, 1513, 1519, 1543, 1748, 3020, 3020, 3025, 3033, 3038, 3043, 3044, 3047, 3058, 3071, 3077, 3079, 3088, 3095, 3130, 3130, 3131, 3139, 3141, 3141, 3145, 3193, 3224, 3237, 3521, 3605, 3608
Zero-point energy: 1110 kJ/mol
Entropy at 298.15 K (vibrations below 60 cm^-1 counted as 60): 630.3 J/(mol K)
Rotational constants (GHz): 0.912, 0.091, 0.088

CS[C@@]12CC[C@@](CNc3ccon3)(C(C)=O)[C@]1(C(F)(F)F)C2, C14H17F3N2O2S

Frequencies (harmonic, cm-1): 32, 35, 40, 61, 82, 86, 91, 122, 131, 145, 159, 178, 187, 206, 225, 240, 259, 275, 284, 315, 326, 363, 373, 389, 419, 426, 460, 472, 492, 530, 554, 568, 576, 591, 635, 676, 708, 714, 719, 726, 742, 764, 803, 856, 877, 884, 910, 911, 931, 950, 975, 978, 983, 996, 1002, 1016, 1031, 1056, 1068, 1072, 1092, 1116, 1129, 1148, 1160, 1172, 1181, 1196, 1213, 1219, 1248, 1274, 1303, 1310, 1337, 1356, 1356, 1368, 1395, 1400, 1418, 1425, 1470, 1481, 1483, 1484, 1489, 1495, 1502, 1508, 1525, 1585, 1644, 1756, 3048, 3053, 3061, 3074, 3087, 3102, 3122, 3138, 3138, 3143, 3146, 3148, 3178, 3239, 3263, 3285, 3662
Zero-point energy: 794 kJ/mol
Entropy at 298.15 K (vibrations below 60 cm^-1 counted as 60): 631.6 J/(mol K)
Rotational constants (GHz): 0.479, 0.168, 0.156

CS[C@@]12CC[C@](CNc3ccon3)(C(C)=O)[C@]1(C(F)(F)F)C2, C14H17F3N2O2S

Frequencies (harmonic, cm-1): 35, 41, 54, 67, 79, 83, 99, 118, 126, 140, 144, 167, 178, 184, 233, 256, 272, 280, 290, 322, 340, 355, 371, 384, 422, 439, 456, 478, 493, 540, 548, 573, 579, 593, 618, 670, 711, 713, 721, 737, 739, 765, 810, 842, 885, 886, 908, 911, 927, 944, 964, 974, 979, 998, 1004, 1013, 1027, 1055, 1062, 1075, 1087, 1106, 1130, 1155, 1160, 1173, 1175, 1200, 1212, 1218, 1250, 1278, 1297, 1313, 1326, 1355, 1357, 1366, 1396, 1400, 1411, 1431, 1471, 1478, 1484, 1486, 1488, 1491, 1501, 1507, 1522, 1590, 1645, 1750, 3055, 3056, 3067, 3071, 3077, 3120, 3129, 3133, 3135, 3147, 3156, 3157, 3166, 3247, 3262, 3285, 3660
Zero-point energy: 794 kJ/mol
Entropy at 298.15 K (vibrations below 60 cm^-1 counted as 60): 631.7 J/(mol K)
Rotational constants (GHz): 0.381, 0.220, 0.174

CS[C@@]12CC[C@@H]1CC[C@H](C(N)=O)C2, C10H17NOS

Frequencies (harmonic, cm-1): 19, 60, 70, 126, 152, 173, 203, 206, 226, 249, 259, 321, 357, 366, 398, 432, 506, 509, 587, 604, 639, 687, 745, 763, 783, 809, 873, 901, 908, 935, 951, 955, 968, 971, 985, 1025, 1052, 1070, 1092, 1099, 1143, 1160, 1169, 1198, 1225, 1248, 1254, 1265, 1274, 1301, 1319, 1320, 1355, 1369, 1374, 1383, 1397, 1437, 1475, 1485, 1486, 1491, 1492, 1503, 1515, 1626, 1762, 3019, 3031, 3033, 3044, 3045, 3062, 3066, 3066, 3073, 3084, 3093, 3120, 3133, 3135, 3142, 3605, 3748
Zero-point energy: 685 kJ/mol
Entropy at 298.15 K (vibrations below 60 cm^-1 counted as 60): 482.4 J/(mol K)
Rotational constants (GHz): 1.115, 0.491, 0.424

CS[C@@]12CC[C@H]1CC[C@@H](C(N)=O)C2, C10H17NOS

Frequencies (harmonic, cm-1): 94, 103, 123, 137, 175, 198, 217, 247, 266, 313, 355, 363, 416, 435, 452, 476, 496, 524, 550, 580, 616, 669, 720, 743, 783, 800, 827, 875, 889, 915, 955, 972, 977, 986, 992, 1023, 1067, 1089, 1110, 1117, 1148, 1155, 1166, 1181, 1215, 1230, 1257, 1268, 1270, 1298, 1318, 1327, 1349, 1355, 1360, 1372, 1398, 1429, 1472, 1478, 1490, 1498, 1501, 1506, 1512, 1632, 1749, 2987, 3024, 3031, 3037, 3040, 3041, 3050, 3077, 3083, 3086, 3110, 3121, 3134, 3145, 3145, 3588, 3714
Zero-point energy: 688 kJ/mol
Entropy at 298.15 K (vibrations below 60 cm^-1 counted as 60): 454.6 J/(mol K)
Rotational constants (GHz): 1.038, 0.706, 0.543